## Computed deprotonation enthalpies (gas phase, 298.15 K, from a machine-learned potential, ±1.9 kJ/mol)

### C=NC(=O)CCO

ion formed: atom, deprotonation enthalpy (kJ/mol)
C=NC(=O)[CH-]CO: C, 1474
C=NC(=O)CC[O-]: O, 1554

### O=C(OCBr)C(O)O

O=C(OCBr)C([O-])O: O, 1450
O=C(OCBr)[C-](O)O: C, 1510

### NC(=O)c1nn[nH]n1

NC(=O)c1nn[n-]n1: N, 1348
[NH-]C(=O)c1nn[nH]n1: N, 1485